**Calculated isomers (isolated molecules, 298.15 K)**

C10H16O (±0.9 kJ/mol):

{"isomer": "C=C(C)/C=C\\[C@H]1C[C@@H]1COC", "relative_enthalpy_kj_per_mol": 11}
{"isomer": "C=C(C)/C=C/[C@H]1C[C@H]1COC", "relative_enthalpy_kj_per_mol": 1}
{"isomer": "C=C(C)/C=C/[C@H]1C[C@@H]1COC", "relative_enthalpy_kj_per_mol": 0}
{"isomer": "C=C(C)/C=C\\[C@H]1C[C@H]1COC", "relative_enthalpy_kj_per_mol": 16}

C13H22BrN4O2PS (±1.3 kJ/mol):

{"isomer": "CP(C)[C@H]1CCCN[C@@H]1NCN(Cc1cnsc1Br)C(=O)O", "relative_enthalpy_kj_per_mol": 0}
{"isomer": "CP(C)[C@H]1CCCN[C@H]1NCN(Cc1cnsc1Br)C(=O)O", "relative_enthalpy_kj_per_mol": 12}

C11H18SSi (±1 kJ/mol):

{"isomer": "C=C[C@H](C#CC)S/C=C/[Si](C)(C)C", "relative_enthalpy_kj_per_mol": 0}
{"isomer": "C=C[C@H](C#CC)S/C=C\\[Si](C)(C)C", "relative_enthalpy_kj_per_mol": 6}

C11H15N3OS (±3 kJ/mol):

{"isomer": "NC(=O)[C@H]1CSC[C@H]1CNc1ccccn1", "relative_enthalpy_kj_per_mol": 0}
{"isomer": "Cc1nc(OCC#N)c(S)nc1C(C)(C)C", "relative_enthalpy_kj_per_mol": 132}
{"isomer": "C(=N\\[C@H]1OCC[C@H]2CNN[C@H]21)/c1ccsc1", "relative_enthalpy_kj_per_mol": 281}
{"isomer": "COc1ccncc1/N=N/[C@H]1CCS[C@@H]1C", "relative_enthalpy_kj_per_mol": 253}
{"isomer": "O=C[C@H](S[C@@H]1CCCNC1)c1cccnn1", "relative_enthalpy_kj_per_mol": 236}
{"isomer": "NC(=O)c1ccncc1NC[C@H]1CCSC1", "relative_enthalpy_kj_per_mol": 28}
{"isomer": "CC(=O)c1ccncc1N[C@]1(N)CCSC1", "relative_enthalpy_kj_per_mol": 73}
{"isomer": "O=C(Nc1ccncc1)N[C@H]1CCCCS1", "relative_enthalpy_kj_per_mol": 4}

C8H11NO4 (±1 kJ/mol):

{"isomer": "CC(=O)N[C@H]1C[C@H](C(C)=O)C(=O)O1", "relative_enthalpy_kj_per_mol": 8}
{"isomer": "CC(=O)N[C@H]1C[C@@H](C(C)=O)C(=O)O1", "relative_enthalpy_kj_per_mol": 0}

C14H21NO (±1.1 kJ/mol):

{"isomer": "CO/C(CC(C)C)=N/CCc1ccccc1", "relative_enthalpy_kj_per_mol": 0}
{"isomer": "CO/C(CC(C)C)=N\\CCc1ccccc1", "relative_enthalpy_kj_per_mol": 12}